Enthalpies of homolysis, computed (isolated molecules, 298.15 K, ±0.5 kcal/mol)

CCCC=CC[N+](=O)[O-]

bond: radicals formed, enthalpy of homolysis (kcal/mol)
C-H: CCCC=[C]C[N+](=O)[O-] + [H], 111.0
C-H: CCC[C]=CC[N+](=O)[O-] + [H], 108.4
C-C: [CH2]CC + [CH]=CC[N+](=O)[O-], 102.3
C-C: [CH]=CCCC + [CH2][N+](=O)[O-], 101.5
C-H: [CH2]CCC=CC[N+](=O)[O-] + [H], 101.5
C-H: C[CH]CC=CC[N+](=O)[O-] + [H], 99.1
C-C: [CH3] + [CH2]CC=CC[N+](=O)[O-], 90.0
C-H: CC[CH]C=CC[N+](=O)[O-] + [H], 85.5
C-H: CCCC=C[CH][N+](=O)[O-] + [H], 83.3
C-C: [CH2]C + [CH2]C=CC[N+](=O)[O-], 74.7
C-N: [CH2]C=CCCC + O=[N+][O-], 46.7

C=C(C)C(CO)=NO

C-H: [CH]=C(C)C(CO)=NO + [H], 111.1
C-C: C=[C]C + OC[C]=NO, 107.5
O-H: C=C(C)C(C[O])=NO + [H], 106.7
C-C: C=[C]C(CO)=NO + [CH3], 93.6
C-C: C=C(C)[C]=NO + [CH2]O, 90.6
C-H: [CH2]C(=C)C(CO)=NO + [H], 90.4
O-H: C=C(C)C(CO)=N[O] + [H], 83.4
C-O: [CH2]C(=NO)C(=C)C + [OH], 82.1
C-H: C=C(C)C([CH]O)=NO + [H], 80.5
N-O: C=C(C)C(=[N])CO + [OH], 62.7

O=C(S)CC1CC1

C-H: O=C(S)CC1[CH]C1 + [H], 108.9
C-H: O=C(S)C[C]1CC1 + [H], 106.4
C-C: [CH2]C(=O)S + [CH]1CC1, 93.6
S-H: O=C([S])CC1CC1 + [H], 88.7
C-H: O=C(S)[CH]C1CC1 + [H], 88.6
C-C: O=[C]S + [CH2]C1CC1, 78.3
C-S: O=[C]CC1CC1 + [SH], 74.3

C#CC1=CC2CCC1C2

C-C: [C]#C + [C]1=CC2CCC1C2, 143.3
C-H: [C]#CC1=CC2CCC1C2 + [H], 127.8
C-H: C#CC1=[C]C2CCC1C2 + [H], 114.9
C-H: C#CC1=CC2CC[C]1C2 + [H], 109.2
C-H: C#CC1=C[C]2CCC1C2 + [H], 108.3
C-H: C#CC1=CC2[CH]C1CC2 + [H], 104.8
C-H: C#CC1=CC2C[CH]C1C2 + [H], 99.4
C-H: C#CC1=CC2[CH]CC1C2 + [H], 99.1